**Deprotonation enthalpies of COC(=O)C1CCN=N1 (calculated, isolated molecules, 298.15 K, from a machine-learned potential, ±0.5 kcal/mol)**

ion formed	atom	deprotonation enthalpy (kcal/mol)
COC(=O)[C-]1CCN=N1	C	348.4